# Isomers, computed (gas phase, 298.15 K)

## C4H8N2O4 (±0.5 kcal/mol)

isomer,ΔH relative to the lowest isomer listed (kcal/mol)
N[C@H](CC(=O)O)C[N+](=O)[O-],1.0
CC(C[N+](=O)[O-])C[N+](=O)[O-],74.5
NC(=O)C[C@H](O)C[N+](=O)[O-],0.0
NCCOC(=O)CON=O,17.6
NCCOC(=O)C[N+](=O)[O-],17.7

## C11H16O2 (±0.2 kcal/mol)

isomer,ΔH relative to the lowest isomer listed (kcal/mol)
C=C/C=C(/C(=O)C(C)=O)C(C)(C)C,2.9
C=C/C=C(\C(=O)C(C)=O)C(C)(C)C,0.0

## C13H21BrN2O4S2 (±0.3 kcal/mol)

isomer,ΔH relative to the lowest isomer listed (kcal/mol)
CS[C@]1(Br)CC[C@H]2[C@@H](C(=O)CC(C)=O)CN[C@]21CS(N)(=O)=O,1.8
CS[C@]1(Br)CC[C@H]2[C@@H](C(=O)CC(C)=O)CN[C@@]21CS(N)(=O)=O,17.4
CS[C@]1(Br)CC[C@H]2[C@H](C(=O)CC(C)=O)CN[C@@]21CS(N)(=O)=O,17.9
CS[C@]1(Br)CC[C@H]2[C@H](C(=O)CC(C)=O)CN[C@]21CS(N)(=O)=O,0.0

## C11H15N3OSi (±0.7 kcal/mol)

isomer,ΔH relative to the lowest isomer listed (kcal/mol)
COc1cnc([Si](C)(C)C)c2ncncc12,7.7
CC(=O)c1cc2n[nH]nc2cc1[Si](C)(C)C,11.0
C[Si](C)(C)c1cc2c(N)n[nH]c2cc1C=O,0.0